Isomers, calculated (isolated molecules, 298.15 K, from a machine-learned potential, ±1.2 kJ/mol)

C9H15N5O4S2:

isomer: ΔH relative to the lowest isomer listed (kJ/mol)
C/C(=N\[C@@H]1CCN[C@H]1S(C)(=O)=O)SCOc1nnon1: 0.0
C/C(=N\[C@@H]1CCN[C@@H]1S(C)(=O)=O)SCOc1nnon1: 10.1
C/C(=N/[C@@H]1CCN[C@@H]1S(C)(=O)=O)SCOc1nnon1: 15.9
C/C(=N/[C@@H]1CCN[C@H]1S(C)(=O)=O)SCOc1nnon1: 17.4

C11H15N5S:

C[C@@H](NC[C@H]1CCc2sccc21)c1nn[nH]n1: 0.0
C[C@@H](NC[C@@H]1CCc2sccc21)c1nn[nH]n1: 4.6